# Effects of one substituent, computed (gas phase, 298.15 K, ±0.5 kcal/mol)

## Bond dissociation enthalpy

substituent    molecule                        product                                bond dissociation enthalpy (kcal/mol)
4-nitrophenyl  O=[N+]([O-])c1ccc(C[SiH2]O)cc1  [CH2]c1ccc([N+](=O)[O-])cc1 + O[SiH2]  78.9
phenyl         O[SiH2]Cc1ccccc1                O[SiH2] + [CH2]c1ccccc1                79.6
formyl         O=CC[SiH2]O                     [CH2]C=O + O[SiH2]                     86.0
H              C[SiH2]O                        [CH3] + O[SiH2]                        92.2
aminomethyl    NCC[SiH2]O                      [CH2]CN + O[SiH2]                      93.0

## Hydration of the carbonyl group with O

substituent      molecule             product                reaction enthalpy (kcal/mol)
dimethylamino    CN(C)CC(=O)CC#N      CN(C)CC(O)(O)CC#N      -9.6
methylthio       CSCC(=O)CC#N         CSCC(O)(O)CC#N         -8.8
trifluoromethyl  N#CCC(=O)CC(F)(F)F   N#CCC(O)(O)CC(F)(F)F   -8.5
benzyl           N#CCC(=O)CCc1ccccc1  N#CCC(O)(O)CCc1ccccc1  -7.5
methyl           CCC(=O)CC#N          CCC(O)(O)CC#N          -7.0